# Conformers (calculated, isolated molecules, atoms numbered as in the SMILES, hydrogens last, ±0.4 kJ/mol)

## C=C(CCl)[C@H]1CC[C@@]2(N)C[C@H](O)C[C@H]2C1

{"conformer": "1", "shape": "C1-C2-C3-Cl4 -118°; C1-C2-C5-C6 -117°; C7-C8-N9-H25 -63°; C10-C11-O12-H30 -36°; hydrogen bond O12-H···N9 2.05 Å", "relative_energy_kj_per_mol": 0.00}
{"conformer": "2", "shape": "C1-C2-C3-Cl4 -119°; C1-C2-C5-C6 -53°; C7-C8-N9-H25 -61°; C10-C11-O12-H30 -43°; hydrogen bond O12-H···N9 2.00 Å", "relative_energy_kj_per_mol": 4.94}
{"conformer": "3", "shape": "C1-C2-C3-Cl4 -117°; C1-C2-C5-C6 -117°; C7-C8-N9-H25 177°; C10-C11-O12-H30 -173°", "relative_energy_kj_per_mol": 6.87}
{"conformer": "4", "shape": "C1-C2-C3-Cl4 -116°; C1-C2-C5-C6 -117°; C7-C8-N9-H25 63°; C10-C11-O12-H30 69°", "relative_energy_kj_per_mol": 8.80}
{"conformer": "5", "shape": "C1-C2-C3-Cl4 1°; C1-C2-C5-C6 -112°; C7-C8-N9-H25 61°; C10-C11-O12-H30 -173°", "relative_energy_kj_per_mol": 9.82}

## C=C(CN)[C@]1(NC)C[C@H](F)C[C@@H]2C[C@H]3C[C@H](C)CC[C@@]3(C(C)=O)[C@@H]21

{"conformer": "1", "shape": "C1-C2-C3-N4 22°; C2-C3-N4-H29 68°; C1-C2-C5-N6 123°; C2-C5-N6-C7 -60°; C19-C20-C21-C22 -158°; C2 on C5 equatorial; N6 on C5 axial; F10 on C9 equatorial; C13 on C12 equatorial; C20 on C24 axial; C13 on C14 axial; C17 on C16 equatorial; C21 on C20 axial; C24 on C20 equatorial; hydrogen bond N4-H···O23 2.25 Å", "relative_energy_kj_per_mol": 0.00}
{"conformer": "2", "shape": "C1-C2-C3-N4 -3°; C2-C3-N4-H29 -59°; C1-C2-C5-N6 -58°; C2-C5-N6-C7 -60°; C19-C20-C21-C22 8°; C2 on C5 equatorial; N6 on C5 axial; F10 on C9 equatorial; C13 on C12 equatorial; C20 on C24 axial; C13 on C14 axial; C17 on C16 equatorial; C21 on C20 axial; C24 on C20 equatorial", "relative_energy_kj_per_mol": 8.04}
{"conformer": "3", "shape": "C1-C2-C3-N4 3°; C2-C3-N4-H29 74°; C1-C2-C5-N6 -56°; C2-C5-N6-C7 -60°; C19-C20-C21-C22 -154°; C2 on C5 equatorial; N6 on C5 axial; F10 on C9 equatorial; C13 on C12 equatorial; C20 on C24 axial; C13 on C14 axial; C17 on C16 equatorial; C21 on C20 axial; C24 on C20 equatorial", "relative_energy_kj_per_mol": 21.98}
{"conformer": "4", "shape": "C1-C2-C3-N4 -90°; C2-C3-N4-H29 174°; C1-C2-C5-N6 126°; C2-C5-N6-C7 -68°; C19-C20-C21-C22 -124°", "relative_energy_kj_per_mol": 24.33}
{"conformer": "5", "shape": "C1-C2-C3-N4 -2°; C2-C3-N4-H29 -172°; C1-C2-C5-N6 -50°; C2-C5-N6-C7 -60°; C19-C20-C21-C22 -120°", "relative_energy_kj_per_mol": 29.69}

## C=C(CN)[C@]1(NC)C[C@H](F)C[C@@H]2C[C@@H]3C[C@@H](C)CC[C@@]3(C(C)=O)[C@@H]21

{"conformer": "1", "shape": "C1-C2-C3-N4 -94°; C2-C3-N4-H29 59°; C1-C2-C5-N6 117°; C2-C5-N6-C7 -66°; C19-C20-C21-C22 43°; C2 on C5 equatorial; N6 on C5 axial; F10 on C9 equatorial; C13 on C12 equatorial; C20 on C24 axial; C13 on C14 equatorial; C17 on C16 axial; C21 on C20 axial; C24 on C20 equatorial", "relative_energy_kj_per_mol": 0.00}
{"conformer": "2", "shape": "C1-C2-C3-N4 20°; C2-C3-N4-H29 -66°; C1-C2-C5-N6 133°; C2-C5-N6-C7 -61°; C19-C20-C21-C22 -136°", "relative_energy_kj_per_mol": 25.97}

## C=C(CN)[C@H]1C[C@H](Cl)[C@H]1N

{"conformer": "1", "shape": "C1-C2-C3-N4 -8°; C2-C3-N4-H15 172°; C1-C2-C5-C6 -13°; C7-C9-N10-H22 43°", "relative_energy_kj_per_mol": 0.00}
{"conformer": "2", "shape": "C1-C2-C3-N4 96°; C2-C3-N4-H15 172°; C1-C2-C5-C6 143°; C7-C9-N10-H22 -178°; hydrogen bond N10-H···N4 2.18 Å", "relative_energy_kj_per_mol": 3.58}
{"conformer": "3", "shape": "C1-C2-C3-N4 -121°; C2-C3-N4-H15 74°; C1-C2-C5-C6 -24°; C7-C9-N10-H22 179°", "relative_energy_kj_per_mol": 3.73}
{"conformer": "4", "shape": "C1-C2-C3-N4 123°; C2-C3-N4-H15 -72°; C1-C2-C5-C6 10°; C7-C9-N10-H22 -65°", "relative_energy_kj_per_mol": 9.02}
{"conformer": "5", "shape": "C1-C2-C3-N4 -4°; C2-C3-N4-H15 -56°; C1-C2-C5-C6 140°; C7-C9-N10-H22 -86°", "relative_energy_kj_per_mol": 9.68}

## C=C(CN)[C@H]1C[C@H](Cl)[C@@H]1N

{"conformer": "1", "shape": "C1-C2-C3-N4 -110°; C2-C3-N4-H15 55°; C1-C2-C5-C6 4°; C7-C9-N10-H22 75°; hydrogen bond N4-H···N10 2.23 Å", "relative_energy_kj_per_mol": 0.00}
{"conformer": "2", "shape": "C1-C2-C3-N4 128°; C2-C3-N4-H15 69°; C1-C2-C5-C6 22°; C7-C9-N10-H22 82°", "relative_energy_kj_per_mol": 0.97}
{"conformer": "3", "shape": "C1-C2-C3-N4 5°; C2-C3-N4-H15 68°; C1-C2-C5-C6 9°; C7-C9-N10-H22 76°", "relative_energy_kj_per_mol": 5.00}
{"conformer": "4", "shape": "C1-C2-C3-N4 -123°; C2-C3-N4-H15 67°; C1-C2-C5-C6 -124°; C7-C9-N10-H22 73°", "relative_energy_kj_per_mol": 6.43}
{"conformer": "5", "shape": "C1-C2-C3-N4 -117°; C2-C3-N4-H15 52°; C1-C2-C5-C6 -124°; C7-C9-N10-H22 75°", "relative_energy_kj_per_mol": 8.08}

## C=C(CN)[C@H]1C[C@@H](Cl)[C@@H]1N

{"conformer": "1", "shape": "C1-C2-C3-N4 -108°; C2-C3-N4-H15 55°; C1-C2-C5-C6 5°; C7-C9-N10-H22 -46°; hydrogen bond N4-H···N10 2.24 Å", "relative_energy_kj_per_mol": 0.00}
{"conformer": "2", "shape": "C1-C2-C3-N4 127°; C2-C3-N4-H15 -49°; C1-C2-C5-C6 22°; C7-C9-N10-H22 81°", "relative_energy_kj_per_mol": 2.15}
{"conformer": "3", "shape": "C1-C2-C3-N4 -112°; C2-C3-N4-H15 180°; C1-C2-C5-C6 4°; C7-C9-N10-H22 -55°", "relative_energy_kj_per_mol": 2.85}
{"conformer": "4", "shape": "C1-C2-C3-N4 -124°; C2-C3-N4-H15 -174°; C1-C2-C5-C6 -123°; C7-C9-N10-H22 -49°", "relative_energy_kj_per_mol": 4.85}
{"conformer": "5", "shape": "C1-C2-C3-N4 -120°; C2-C3-N4-H15 52°; C1-C2-C5-C6 -125°; C7-C9-N10-H22 72°", "relative_energy_kj_per_mol": 8.68}